Geometry of CCCc1cccc(N(C)C)c1, C11H17N, computed (gas phase, Å, at the energy minimum):

Rotational constants (GHz): 1.709, 0.491, 0.399

29
CCCc1cccc(N(C)C)c1
H -1.6651 -2.4544 -1.0542
C 2.7908 2.7793 -0.1945
H -3.4481 -3.5300 0.4404
H -1.9746 -0.3761 -2.3372
H 2.1675 3.6410 -0.4241
H -0.5029 -2.5411 0.2592
C -2.3923 -1.6771 0.8129
H 3.2749 2.4467 -1.1210
H 0.7932 -0.6080 0.8986
C -0.5971 1.2651 -2.1521
C 0.9785 1.1708 -0.3135
H -3.1493 -1.0356 0.3571
H 3.5586 3.1061 0.5014
C 2.7467 0.8595 1.3193
C -1.2673 -1.9070 -0.1964
H 3.2107 0.0171 0.7914
N 2.0079 1.7360 0.4347
H -1.9939 -1.1248 1.6666
H 2.0977 0.4603 2.0963
H 0.8733 2.7595 -1.7786
H -3.8195 -2.8008 2.0009
C -0.6486 -0.6180 -0.6627
C -3.0227 -2.9802 1.2805
H -0.9768 1.7860 -3.0206
C 0.4109 -0.0617 0.0486
H 3.5269 1.4361 1.8084
C 0.4586 1.8222 -1.4440
C -1.1576 0.0528 -1.7722
H -2.2806 -3.6234 1.7548